# Bonds broken and formed (calculated, isolated molecules, 298.15 K, bond dissociation enthalpies in kJ/mol, ±2 kJ/mol)

Cc1nc(C#N)co1 + water (O) → Cc1nc(O)co1 + hydrogen cyanide (C#N): ΔH 52 kJ/mol
  broken: C-C in Cc1nc(C#N)co1 576, O-H in water (O) 496
  formed: C-O in Cc1nc(O)co1 492, C-H in hydrogen cyanide (C#N) 528